**Tautomers, calculated (gas phase, 298.15 K, machine-learned potential, ±0.3 kcal/mol)**

tautomer A,tautomer B,ΔH (A to B) (kcal/mol),ΔG (A to B) (kcal/mol),B at equilibrium (%)
C=CC=C(O)CF,CC=CC(=O)CF,-8.6,-9.5,>99
CC=CC(O)=CF,CC=CC(=O)CF,-7.7,-8.6,>99
C=CCC(=O)CF,CC=CC(=O)CF,-4.1,-4.1,>99
C=CCC(O)=CF,CC=CC(=O)CF,-13.2,-14.0,>99
CC=CC(O)=COC,CC=CC(=O)COC,-5.0,-5.2,>99
C=CCC(O)=COC,CC=CC(=O)COC,-11.0,-11.2,>99
C=CC=C(O)COC,CC=CC(=O)COC,-7.0,-7.9,>99
C=CCC(=O)COC,CC=CC(=O)COC,-3.8,-3.5,>99